Conformers of C(#C[C@]12CCN[C@]13SC[C@@H]3CC2)c1cccc2ncsc12 (computed, isolated molecules, atoms numbered as in the SMILES, hydrogens last, from a machine-learned potential, ±0.004 eV):

conformer	shape	ΔE (eV)
1	differs in other angles	0.000
2	differs in other angles	0.068
3	differs in other angles	0.087
4	differs in other angles	0.110
5	differs in other angles	0.260